# Calculated electron affinities of radicals (isolated molecules, 298.15 K, machine-learned potential, ±0.02 eV)

radical,anion,electron affinity (eV)
O=C[CH]C=Cc1cccc(C(F)(F)F)c1,O=C[CH-]C=Cc1cccc(C(F)(F)F)c1,2.377
O=C[CH]C=Cc1cccc(C=O)c1,O=C[CH-]C=Cc1cccc(C=O)c1,2.426
O=C[CH]C=Cc1cccc(Cl)c1,O=C[CH-]C=Cc1cccc(Cl)c1,2.287
O=C[CH]C=Cc1cccc(O)c1,O=C[CH-]C=Cc1cccc(O)c1,2.129
[O]c1cccc(C=CCC=O)c1,O=CCC=Cc1cccc([O-])c1,2.535
O=C[CH]C=Cc1cccc([N+](=O)[O-])c1,O=C[CH-]C=Cc1cccc([N+](=O)[O-])c1,2.513
[O]CCC=Cc1cccc(C=O)c1,O=Cc1cccc(C=CCC[O-])c1,2.494
O=Cc1cccc(C=CC[S])c1,O=Cc1cccc(C=CC[S-])c1,2.508